## Bonds broken and formed (calculated, gas phase, 298.15 K, bond dissociation enthalpies in kcal/mol, machine-learned potential, ±0.5 kcal/mol)

O=[N+]([O-])c1cnc(F)cn1 + chlorine, ClCl -> hydrogen chloride, Cl + O=[N+]([O-])c1cnc(F)c(Cl)n1: ΔH -26.8 kcal/mol
  broken: H-C in O=[N+]([O-])c1cnc(F)cn1 110.1, Cl-Cl in chlorine, ClCl 57.8
  formed: H-Cl in hydrogen chloride, Cl 103.0, C-Cl in O=[N+]([O-])c1cnc(F)c(Cl)n1 91.7